# Reaction enthalpies from bond strengths (calculated, gas phase, 298.15 K, bond dissociation enthalpies in kJ/mol, ±2 kJ/mol)

C#Cc1oncc1O + hydrogen sulfide, S -> mercaptoacetylene, C#CS + Oc1cnoc1: ΔH 48.2 kJ/mol
  broken: C-C in C#Cc1oncc1O 617.1, S-H in hydrogen sulfide, S 380.5
  formed: C-S in mercaptoacetylene, C#CS 449.8, C-H in Oc1cnoc1 499.6